Proton affinities (calculated, gas phase, 298.15 K, ±2 kJ/mol)

C#CN1CCOC(C=O)C1

ion formed	atom	proton affinity (kJ/mol)
C#C[NH+]1CCOC(C=O)C1	N	850
C#CN1CCOC(C=[OH+])C1	O	802
C#CN1CC[OH+]C(C=O)C1	O	798

CCCC(=O)N(C)CC(=O)OC

ion formed	atom	proton affinity (kJ/mol)
CCCC(=[OH+])N(C)CC(=O)OC	O	928

CC#CC1OC1OC(F)(F)F

ion formed	atom	proton affinity (kJ/mol)
CC#CC1OC1[OH+]C(F)(F)F	O	706

CC(C)(C)c1cncc(N)c1

ion formed	atom	proton affinity (kJ/mol)
CC(C)(C)c1c[nH+]cc(N)c1	N	976
CC(C)(C)c1cncc([NH3+])c1	N	870

C=CCCC(C)OC

ion formed	atom	proton affinity (kJ/mol)
C=CCCC(C)[OH+]C	O	860

N#CC1CC(CN)C(=O)O1

ion formed	atom	proton affinity (kJ/mol)
N#CC1CC(C[NH3+])C(=O)O1	N	901
[NH+]#CC1CC(CN)C(=O)O1	N	774

CSCOc1ccccc1

ion formed	atom	proton affinity (kJ/mol)
C[SH+]COc1ccccc1	S	840
CSC[OH+]c1ccccc1	O	807

OCc1cnc(S)nc1

ion formed	atom	proton affinity (kJ/mol)
OCc1cnc(S)[nH+]c1	N	912
OCc1cnc([SH2+])nc1	S	781
[OH2+]Cc1cnc(S)nc1	O	766

C(=CC1CC1c1ccccc1)c1ccncc1

ion formed	atom	proton affinity (kJ/mol)
C(=CC1CC1c1ccccc1)c1cc[nH+]cc1	N	970

BrC1OCOO1

ion formed	atom	proton affinity (kJ/mol)
BrC1OOC[OH+]1	O	706
BrC1OC[OH+]O1	O	690